**Tautomeric equilibria, computed (isolated molecules, 298.15 K, from a machine-learned potential, ±2 kJ/mol)**

tautomer A        tautomer B        ΔH (A to B) (kJ/mol)  ΔG (A to B) (kJ/mol)
C=C(O)C1CCCCCCC1  CC(=O)C1CCCCCCC1  -49.4                 -52.7
CC(O)=C1CCCCCCC1  CC(=O)C1CCCCCCC1  -30.6                 -31.3